# Electron affinities of radicals, calculated (gas phase, 298.15 K, machine-learned potential, ±2 kJ/mol)

| radical | anion | electron affinity (kJ/mol) |
| --- | --- | --- |
| Cc1ccc2cccc([S])c2c1 | Cc1ccc2cccc([S-])c2c1 | 234 |
| [NH]C(=O)c1nccc(-c2ccccc2)n1 | [NH-]C(=O)c1nccc(-c2ccccc2)n1 | 294 |
| C=C(C)C[C](Cl)C(C)=O | C=C(C)C[C-](Cl)C(C)=O | 191 |
| [CH2]C(=O)C(Cl)CC(=C)C | C=C(C)CC(Cl)C([CH2-])=O | 224 |
| N#C[CH]c1ccccn1 | N#C[CH-]c1ccccn1 | 216 |